# Reaction enthalpies from bond strengths, computed (gas phase, 298.15 K, bond dissociation enthalpies in kJ/mol, ±2 kJ/mol)

O=C(O)CC1CSCS1 + hydrogen bromide, Br -> O=C(O)CBr + C1CSCS1
Broken: C-C in O=C(O)CC1CSCS1 327.0, Br-H in hydrogen bromide, Br 364.7
Formed: C-Br in O=C(O)CBr 259.6, C-H in C1CSCS1 382.3
ΔH = 691.7 - 641.9 = 49.8 kJ/mol